## Bond strengths (computed, isolated molecules, 298.15 K, some bonds left out, ±0.6 kcal/mol)

### CN(C)CNC(=O)c1cccc(CN)c1

bond	radicals formed	bond dissociation enthalpy (kcal/mol)
C-N	[CH3] (methyl radical) + C[N]CNC(=O)c1cccc(CN)c1	79.3
C-N	C[N]C + [CH2]NC(=O)c1cccc(CN)c1	74.7
C-N	[CH2]N(C)C + [NH]C(=O)c1cccc(CN)c1	88.6
C-N	CN(C)C[NH] + NCc1cccc([C]=O)c1	96.3
C-C	CN(C)CN[C]=O + NCc1c[c]ccc1	100.5
C-C	CN(C)CNC(=O)c1c[c]ccc1 + [CH2]N	95.3
C-N	[CH2]c1cccc(C(=O)NCN(C)C)c1 + [NH2] (amino radical)	73.2
C-H	[CH2]N(C)CNC(=O)c1cccc(CN)c1 + [H] (hydrogen atom)	91.6
C-H	CN(C)[CH]NC(=O)c1cccc(CN)c1 + [H] (hydrogen atom)	91.8
N-H	CN(C)C[N]C(=O)c1cccc(CN)c1 + [H] (hydrogen atom)	105.7
C-H	CN(C)CNC(=O)c1[c]ccc(CN)c1 + [H] (hydrogen atom)	110.8
C-H	CN(C)CNC(=O)c1c[c]cc(CN)c1 + [H] (hydrogen atom)	112.6
C-H	CN(C)CNC(=O)c1cc[c]c(CN)c1 + [H] (hydrogen atom)	112.7
C-H	CN(C)CNC(=O)c1cccc([CH]N)c1 + [H] (hydrogen atom)	80.0
N-H	CN(C)CNC(=O)c1cccc(C[NH])c1 + [H] (hydrogen atom)	100.6
C-H	CN(C)CNC(=O)c1[c]c(CN)ccc1 + [H] (hydrogen atom)	110.5

### CC(COc1ccccc1)OC(=O)CC=O

bond	radicals formed	bond dissociation enthalpy (kcal/mol)
C-C	[CH3] (methyl radical) + O=CCC(=O)O[CH]COc1ccccc1	91.4
C-C	C[CH]OC(=O)CC=O + [CH2]Oc1ccccc1	87.1
C-O	[CH2]C(C)OC(=O)CC=O + [O]c1ccccc1 (phenoxy radical)	67.3
C-O	CC(C[O])OC(=O)CC=O + [c]1ccccc1 (phenyl radical)	102.0
C-O	C[CH]COc1ccccc1 + [O]C(=O)CC=O	92.5
C-O	CC([O])COc1ccccc1 + O=[C]CC=O	101.3
C-C	CC(COc1ccccc1)O[C]=O + [CH2]C=O	84.7
C-C	[CH2]C(=O)OC(C)COc1ccccc1 + [CH]=O (formyl radical)	77.5
C-H	[CH2]C(COc1ccccc1)OC(=O)CC=O + [H] (hydrogen atom)	103.2
C-H	C[C](COc1ccccc1)OC(=O)CC=O + [H] (hydrogen atom)	99.7
C-H	CC([CH]Oc1ccccc1)OC(=O)CC=O + [H] (hydrogen atom)	96.3
C-H	CC(COc1[c]cccc1)OC(=O)CC=O + [H] (hydrogen atom)	113.3
C-H	CC(COc1c[c]ccc1)OC(=O)CC=O + [H] (hydrogen atom)	112.4
C-H	CC(COc1cc[c]cc1)OC(=O)CC=O + [H] (hydrogen atom)	113.7
C-H	CC(COc1ccccc1)OC(=O)[CH]C=O + [H] (hydrogen atom)	91.1
C-H	CC(COc1ccccc1)OC(=O)C[C]=O + [H] (hydrogen atom)	89.4

### CC(CCF)Cc1ccccc1

bond	radicals formed	bond dissociation enthalpy (kcal/mol)
C-C	[CH3] (methyl radical) + FCC[CH]Cc1ccccc1	88.6
C-C	C[CH]Cc1ccccc1 + [CH2]CF	89.1
C-C	[CH2]C(C)Cc1ccccc1 + [CH2]F	91.7
C-F	[CH2]CC(C)Cc1ccccc1 + [F] (fluorine atom)	112.7
C-C	C[CH]CCF + [CH2]c1ccccc1 (benzyl radical)	76.1
C-C	[CH2]C(C)CCF + [c]1ccccc1 (phenyl radical)	103.1
C-H	[CH2]C(CCF)Cc1ccccc1 + [H] (hydrogen atom)	101.7
C-H	C[C](CCF)Cc1ccccc1 + [H] (hydrogen atom)	96.9
C-H	CC([CH]CF)Cc1ccccc1 + [H] (hydrogen atom)	99.6
C-H	CC(C[CH]F)Cc1ccccc1 + [H] (hydrogen atom)	98.8
C-H	CC([CH]c1ccccc1)CCF + [H] (hydrogen atom)	87.2
C-H	CC(CCF)Cc1[c]cccc1 + [H] (hydrogen atom)	112.5
C-H	CC(CCF)Cc1c[c]ccc1 + [H] (hydrogen atom)	112.5
C-H	CC(CCF)Cc1cc[c]cc1 + [H] (hydrogen atom)	112.9

### O=[N+]([O-])c1ccc(S)nn1

bond	radicals formed	bond dissociation enthalpy (kcal/mol)
C-S	O=[N+]([O-])c1cc[c]nn1 + [SH] (sulfanyl radical)	87.8
C-H	O=[N+]([O-])c1[c]cc(S)nn1 + [H] (hydrogen atom)	114.3
C-H	O=[N+]([O-])c1c[c]c(S)nn1 + [H] (hydrogen atom)	112.8
S-H	O=[N+]([O-])c1ccc([S])nn1 + [H] (hydrogen atom)	89.1
C-N	O=[N+][O-] + Sc1cc[c]nn1	65.3

### SN1CCOC(Br)C1

bond	radicals formed	bond dissociation enthalpy (kcal/mol)
N-S	[SH] (sulfanyl radical) + BrC1C[N]CCO1	60.8
C-Br	SN1C[CH]OCC1 + [Br] (bromine atom)	67.8
S-H	[S]N1CCOC(Br)C1 + [H] (hydrogen atom)	69.2
C-H	SN1[CH]COC(Br)C1 + [H] (hydrogen atom)	92.5
C-H	SN1C[CH]OC(Br)C1 + [H] (hydrogen atom)	97.0
C-H	SN1CCO[C](Br)C1 + [H] (hydrogen atom)	95.8

### O=[N+]([O-])COc1cccc(C2CC2)c1

bond	radicals formed	bond dissociation enthalpy (kcal/mol)
C-O	[CH2][N+](=O)[O-] + [O]c1cccc(C2CC2)c1	65.6
C-O	[O]C[N+](=O)[O-] + [c]1cccc(C2CC2)c1	101.4
C-C	O=[N+]([O-])COc1c[c]ccc1 + [CH]1CC1	113.2
C-H	O=[N+]([O-])[CH]Oc1cccc(C2CC2)c1 + [H] (hydrogen atom)	93.9
C-H	O=[N+]([O-])COc1[c]ccc(C2CC2)c1 + [H] (hydrogen atom)	113.0
C-H	O=[N+]([O-])COc1c[c]cc(C2CC2)c1 + [H] (hydrogen atom)	112.9
C-H	O=[N+]([O-])COc1cc[c]c(C2CC2)c1 + [H] (hydrogen atom)	113.9
C-H	O=[N+]([O-])COc1cccc([C]2CC2)c1 + [H] (hydrogen atom)	97.5
C-H	O=[N+]([O-])COc1cccc(C2[CH]C2)c1 + [H] (hydrogen atom)	109.0
C-H	O=[N+]([O-])COc1[c]c(C2CC2)ccc1 + [H] (hydrogen atom)	113.6
C-N	O=[N+][O-] + [CH2]Oc1cccc(C2CC2)c1	57.7